Computed isomers of C6H7F3N2O (gas phase, 298.15 K, ±2 kJ/mol)

{"isomer": "CN(CC#N)C(=O)CC(F)(F)F", "enthalpy_above_the_lowest_of_these_kj_per_mol": 54.3}
{"isomer": "CN(CC(F)(F)F)C(=O)CC#N", "enthalpy_above_the_lowest_of_these_kj_per_mol": 45.4}
{"isomer": "N#CCCNC(=O)CC(F)(F)F", "enthalpy_above_the_lowest_of_these_kj_per_mol": 0.0}